Calculated enthalpies of homolysis of OCCC=CCc1ccccc1 (gas phase, 298.15 K, machine-learned potential, ±2 kJ/mol)

bond,radicals formed,enthalpy of homolysis (kJ/mol)
C-H,OCCC=CCc1cc[c]cc1 + [H],472.4
C-H,OCCC=CCc1[c]cccc1 + [H],471.2
C-H,OCCC=CCc1c[c]ccc1 + [H],471.1
C-H,OCCC=[C]Cc1ccccc1 + [H],453.7
C-H,OCC[C]=CCc1ccccc1 + [H],452.3
O-H,[O]CCC=CCc1ccccc1 + [H],444.6
C-C,[CH2]CO + [CH]=CCc1ccccc1,430.1
C-O,[OH] + [CH2]CC=CCc1ccccc1,400.6
C-H,O[CH]CC=CCc1ccccc1 + [H],397.4
C-C,[CH]=CCCO + [CH2]c1ccccc1,373.8
C-C,[CH2]C=CCCO + [c]1ccccc1,371.0
C-H,OC[CH]C=CCc1ccccc1 + [H],367.4
C-H,OCCC=C[CH]c1ccccc1 + [H],342.3
C-C,[CH2]O + [CH2]C=CCc1ccccc1,307.2